Bond lengths and angles (calculated, isolated molecules, atoms numbered as in the SMILES, hydrogens last)

C[S@](=O)[C@@H]1C[C@H]1C(N)=O:

| bond | length (Å) |
| --- | --- |
| C1-S2 | 1.795 |
| S2=O3 | 1.485 |
| S2-C4 | 1.787 |
| C4-C5 | 1.486 |
| C5-C6 | 1.510 |
| C6-C7 | 1.489 |
| C7-N8 | 1.359 |
| C7=O9 | 1.218 |
| C6-C4 | 1.504 |

| angle | value (degrees) |
| --- | --- |
| C1-S2-O3 | 106.6 |
| C1-S2-C4 | 95.9 |
| O3-S2-C4 | 106.2 |
| S2-C4-C5 | 117.3 |
| S2-C4-C6 | 117.0 |
| C5-C4-C6 | 60.7 |
| C4-C5-C6 | 60.3 |
| C5-C6-C7 | 117.6 |
| C5-C6-C4 | 59.0 |
| C7-C6-C4 | 115.9 |
| C6-C7-N8 | 115.0 |
| C6-C7-O9 | 122.4 |
| N8-C7-O9 | 122.6 |

C[S@](=O)[C@@H]1C[C@@H]1C(N)=O:

| bond | length (Å) |
| --- | --- |
| C1-S2 | 1.794 |
| S2=O3 | 1.492 |
| S2-C4 | 1.789 |
| C4-C5 | 1.493 |
| C5-C6 | 1.506 |
| C6-C7 | 1.503 |
| C7-N8 | 1.352 |
| C7=O9 | 1.220 |
| C6-C4 | 1.518 |

| angle | value (degrees) |
| --- | --- |
| C1-S2-O3 | 107.5 |
| C1-S2-C4 | 97.8 |
| O3-S2-C4 | 108.2 |
| S2-C4-C5 | 117.9 |
| S2-C4-C6 | 127.3 |
| C5-C4-C6 | 60.0 |
| C4-C5-C6 | 60.8 |
| C5-C6-C7 | 124.0 |
| C5-C6-C4 | 59.1 |
| C7-C6-C4 | 127.8 |
| C6-C7-N8 | 118.3 |
| C6-C7-O9 | 118.6 |
| N8-C7-O9 | 123.0 |